Calculated electron affinities of radicals (isolated molecules, 298.15 K, machine-learned potential, ±2 kJ/mol)

radical	anion	electron affinity (kJ/mol)
[CH2]C(=O)ONC[N+](=O)[O-]	[CH2-]C(=O)ONC[N+](=O)[O-]	225
[CH2]C(=O)OOCC(C)C	[CH2-]C(=O)OOCC(C)C	197
[CH2]C(=O)OCP(C)(C)=O	[CH2-]C(=O)OCP(C)(C)=O	224